Isomers, calculated (isolated molecules, 298.15 K):

**C8H14O (±0.008 eV)**

{"isomer": "CC/C=C(/CO)C1CC1", "delta_h_relative_to_the_lowest_isomer_listed_ev": 0.000}
{"isomer": "CC/C=C(\\CO)C1CC1", "delta_h_relative_to_the_lowest_isomer_listed_ev": 0.017}

**C11H13NO (±0.01 eV)**

{"isomer": "CC(=O)C[C@H]1N[C@H]1c1ccccc1", "delta_h_relative_to_the_lowest_isomer_listed_ev": 0.000}
{"isomer": "CC(=O)C[C@H]1N[C@@H]1c1ccccc1", "delta_h_relative_to_the_lowest_isomer_listed_ev": 0.080}

**C7H15NO (±0.008 eV)**

{"isomer": "CO/C(C)=N/CC(C)C", "delta_h_relative_to_the_lowest_isomer_listed_ev": 0.000}
{"isomer": "CO/C(C)=N\\CC(C)C", "delta_h_relative_to_the_lowest_isomer_listed_ev": 0.190}

**C7H13N (±0.008 eV)**

{"isomer": "C1C[C@H]2CNC[C@H]2C1", "delta_h_relative_to_the_lowest_isomer_listed_ev": 0.000}
{"isomer": "C1C[C@H]2CNC[C@@H]2C1", "delta_h_relative_to_the_lowest_isomer_listed_ev": 0.466}

**C12H16FNO (±0.03 eV)**

{"isomer": "CC(C)(C)CNC(=O)c1cccc(F)c1", "delta_h_relative_to_the_lowest_isomer_listed_ev": 0.000}
{"isomer": "CC(C)(C)c1cccc(NC(=O)CF)c1", "delta_h_relative_to_the_lowest_isomer_listed_ev": 0.108}
{"isomer": "Oc1cnc(CC2CCCCC2)c(F)c1", "delta_h_relative_to_the_lowest_isomer_listed_ev": 0.538}
{"isomer": "CC(=O)CC[C@H](CN)c1ccc(F)cc1", "delta_h_relative_to_the_lowest_isomer_listed_ev": 0.678}

**C8H10N2OS (±0.02 eV)**

{"isomer": "CSNC(=O)Nc1ccccc1", "delta_h_relative_to_the_lowest_isomer_listed_ev": 0.000}
{"isomer": "O=C(NS)NCc1ccccc1", "delta_h_relative_to_the_lowest_isomer_listed_ev": 0.126}
{"isomer": "COc1ccc(NC(N)=S)cc1", "delta_h_relative_to_the_lowest_isomer_listed_ev": 0.519}
{"isomer": "NC[C@H]1C(=O)N[C@@H]1c1cccs1", "delta_h_relative_to_the_lowest_isomer_listed_ev": 0.909}

**C14H19N3O4 (±0.013 eV)**

{"isomer": "O=C(Oc1conn1)[C@]12CNCC[C@H]1C[C@H]1COC[C@@H]1C2", "delta_h_relative_to_the_lowest_isomer_listed_ev": 0.000}
{"isomer": "O=C(Oc1conn1)[C@]12CNCC[C@H]1C[C@H]1COC[C@H]1C2", "delta_h_relative_to_the_lowest_isomer_listed_ev": 0.118}
{"isomer": "O=C(Oc1conn1)[C@]12CNCC[C@H]1C[C@@H]1COC[C@H]1C2", "delta_h_relative_to_the_lowest_isomer_listed_ev": 0.164}
{"isomer": "O=C(Oc1conn1)[C@]12CNCC[C@H]1C[C@@H]1COC[C@@H]1C2", "delta_h_relative_to_the_lowest_isomer_listed_ev": 0.177}

**C8H14FNO (±0.009 eV)**

{"isomer": "C=C[C@H](COC)N/C=C/CF", "delta_h_relative_to_the_lowest_isomer_listed_ev": 0.000}
{"isomer": "C=C[C@H](COC)N/C=C\\CF", "delta_h_relative_to_the_lowest_isomer_listed_ev": 0.049}